**Reaction enthalpies from bond strengths (calculated, gas phase, 298.15 K, bond dissociation enthalpies in kJ/mol, from a machine-learned potential, ±2 kJ/mol)**

O=C1CC(C2CC2)CN1O + O (water) -> OO (hydrogen peroxide) + O=C1CC(C2CC2)CN1: ΔH 127.1 kJ/mol
  broken: O-N in O=C1CC(C2CC2)CN1O 292.2, O-H in O (water) 496.4
  formed: O-O in OO (hydrogen peroxide) 209.5, N-H in O=C1CC(C2CC2)CN1 452.0